# Calculated geometry (gas phase, Å, at the energy minimum)

25
C11H14
C -3.15 0.78 -1.64
C 2.47 -0.86 1.24
H 4.02 -2.26 1.57
C -1.46 -0.82 -1.02
C -2.47 -0.41 -1.88
C 0.03 -0.49 0.98
H 0.92 1.67 -0.50
C -2.81 1.55 -0.53
H -0.03 0.04 1.93
H -0.08 -1.55 1.21
C 1.41 -0.26 0.36
H -1.53 1.75 1.18
H 3.21 -2.31 -0.10
H 2.65 1.37 -0.35
H 2.56 -0.43 2.23
C -1.10 -0.05 0.09
C 1.68 1.22 0.13
H 1.69 1.76 1.08
H -0.93 -1.75 -1.21
H -2.73 -1.02 -2.73
H -3.33 2.48 -0.34
H -3.94 1.10 -2.30
C 3.28 -1.86 0.89
H 1.44 -0.78 -0.61
C -1.79 1.14 0.32

Structure: C=C[C@H](C)Cc1ccccc1

24
C8H16
H 1.58 1.78 1.35
H 1.54 -2.27 0.06
H -2.69 1.76 0.92
C 2.25 0.26 -0.80
H -3.11 2.43 -0.75
H 2.81 1.19 -0.78
C 0.51 -2.04 0.33
H -0.01 -1.01 -1.47
H 2.83 -0.49 -0.25
H 1.48 0.11 1.87
H 0.38 1.26 -0.73
H -0.10 -2.91 0.08
H 0.46 -1.92 1.41
C -0.02 -0.80 -0.39
H -1.54 -0.38 1.09
H 0.01 1.07 1.72
H -2.11 0.50 -1.81
H -2.04 -1.47 -0.19
C -2.11 0.58 -0.73
C -2.67 1.65 -0.16
C 0.99 0.87 1.27
C 0.87 0.44 -0.19
H 2.18 -0.07 -1.84
C -1.48 -0.55 0.01

Structure: C=CC[C@H](C)C(C)C

19
C6H11NO
C 1.90 2.19 0.35
C 0.77 0.00 0.80
H 0.68 0.40 1.82
O 0.15 -1.92 -1.33
H 1.78 0.64 -1.05
H 2.44 2.86 -0.31
H -1.18 0.64 0.19
H -0.82 -2.21 1.22
C -0.63 -0.30 0.26
C 1.53 0.97 -0.05
H 1.68 2.54 1.35
H -2.37 -1.48 0.80
C -0.50 -0.92 -1.13
H 1.31 -0.95 0.86
N -1.19 -0.29 -2.12
H -1.11 -0.64 -3.05
C -1.37 -1.27 1.17
H -1.44 -0.86 2.18
H -1.64 0.59 -1.96

Structure: C=CC[C@H](C)C(N)=O

22
C8H14
C -0.76 0.36 0.90
H 2.41 -0.51 1.27
C -2.62 2.04 0.77
H -0.60 2.56 0.92
H -1.57 -0.36 0.88
C 0.84 -1.28 -0.08
H 0.15 -2.11 -0.08
H 2.67 -0.73 -1.21
H 1.00 0.82 -0.25
H -1.32 -0.58 -1.66
C 2.04 -1.41 0.81
H 0.18 -0.06 -2.43
C 2.19 -1.55 -0.68
H -0.21 0.21 1.83
H 2.14 -2.30 1.41
H -2.97 3.06 0.75
H -0.94 1.14 -1.77
H -3.36 1.26 0.71
C 0.20 0.07 -0.27
C -0.51 0.15 -1.61
H 2.39 -2.53 -1.09
C -1.32 1.75 0.87

Structure: C=CC[C@H](C)C1CC1

19
C6H12O
C 0.27 3.07 -0.26
H 1.79 -2.03 1.88
H 0.65 -0.33 -0.96
H -1.39 1.15 -0.91
C -0.86 0.85 -0.00
C 1.43 -1.81 0.88
H 2.26 -1.39 0.29
H 1.11 -2.74 0.41
C -0.17 -0.48 -0.24
H -1.97 -1.63 -0.08
H -1.52 -1.22 -1.75
H 0.65 1.75 1.32
C -1.14 -1.52 -0.77
H -1.61 0.69 0.78
H -0.66 -2.49 -0.89
O 0.38 -0.88 1.01
H -0.29 3.27 -1.17
C 0.09 1.93 0.41
H 0.97 3.81 0.07

Structure: C=CC[C@H](C)OC

17
C5H9NO2
H 3.07 -0.26 -1.75
H 2.89 -0.20 0.09
O -0.22 -3.20 -0.52
C 2.47 -0.01 -0.89
H 0.89 0.75 1.07
O -0.56 -1.33 0.45
N -0.56 -2.10 -0.73
H -2.18 1.51 1.07
H -1.40 0.05 -0.81
C -0.91 0.04 0.17
H 0.06 1.92 0.05
C 1.25 0.52 -1.02
C -1.87 0.48 1.25
C 0.36 0.88 0.12
H -2.76 -0.15 1.26
H 0.85 0.68 -2.02
H -1.39 0.43 2.22

Structure: C=CC[C@H](C)ON=O